**Bonds broken and formed, computed (isolated molecules, 298.15 K, bond dissociation enthalpies in kcal/mol, ±0.6 kcal/mol)**

O=C1CC(C2CC2)CCN1Cc1ccccc1 + [H][H] (hydrogen) → O=C1CC(C2CC2)CCN1 + Cc1ccccc1 (toluene): ΔH -11.1 kcal/mol
  broken: N-C in O=C1CC(C2CC2)CCN1Cc1ccccc1 81.7, H-H in [H][H] (hydrogen) 104.1
  formed: N-H in O=C1CC(C2CC2)CCN1 107.4, C-H in Cc1ccccc1 (toluene) 89.5

CCCC(=O)CF + S (hydrogen sulfide) → CCCC(=O)CS + F (hydrogen fluoride): ΔH -9.4 kcal/mol
  broken: C-F in CCCC(=O)CF 104.7, S-H in S (hydrogen sulfide) 90.9
  formed: C-S in CCCC(=O)CS 68.7, F-H in F (hydrogen fluoride) 136.3

CC(C)(C)CCCCC(=O)OO + F (hydrogen fluoride) → CC(C)(C)F + CCCCC(=O)OO: ΔH 3.9 kcal/mol
  broken: C-C in CC(C)(C)CCCCC(=O)OO 86.0, F-H in F (hydrogen fluoride) 136.3
  formed: C-F in CC(C)(C)F 116.8, C-H in CCCCC(=O)OO 101.6